Conformers (computed, isolated molecules, atoms numbered as in the SMILES, hydrogens last, ±0.1 kcal/mol)

C=CC[C@H](C)[C@H]1C[C@H]2[C@H](C1)NC[C@]2(C)N

conformer: shape, ΔE (kcal/mol)
1: C1-C2-C3-C4 -115°; C2-C3-C4-C5 66°; C3-C4-C6-C7 -171°; C12-C13-N15-H38 179°, 0.00
2: C1-C2-C3-C4 -112°; C2-C3-C4-C5 -59°; C3-C4-C6-C7 -173°; C12-C13-N15-H38 -53°, 0.26
3: C1-C2-C3-C4 -115°; C2-C3-C4-C5 -68°; C3-C4-C6-C7 -60°; C12-C13-N15-H38 -180°, 0.53
4: C1-C2-C3-C4 -121°; C2-C3-C4-C5 -174°; C3-C4-C6-C7 68°; C12-C13-N15-H38 -178°, 0.71
5: C1-C2-C3-C4 -114°; C2-C3-C4-C5 -62°; C3-C4-C6-C7 70°; C12-C13-N15-H38 -63°, 0.75

C=CC[C@H](C)[C@@H]1C[C@H]2NC[C@](C)(N)[C@@H]2C1

1: C1-C2-C3-C4 120°; C2-C3-C4-C5 -65°; C3-C4-C6-C7 -177°; C10-C11-N13-H35 178°, 0.00
2: C1-C2-C3-C4 -121°; C2-C3-C4-C5 -174°; C3-C4-C6-C7 -178°; C10-C11-N13-H35 175°, 0.19
3: C1-C2-C3-C4 -115°; C2-C3-C4-C5 -66°; C3-C4-C6-C7 -65°; C10-C11-N13-H35 180°, 0.34
4: C1-C2-C3-C4 120°; C2-C3-C4-C5 -67°; C3-C4-C6-C7 -64°; C10-C11-N13-H35 -176°, 0.61
5: C1-C2-C3-C4 -115°; C2-C3-C4-C5 -66°; C3-C4-C6-C7 53°; C10-C11-N13-H35 178°, 0.70

C=CC[C@H](C)[C@H]1CCOc2c(ncc(F)c2CC(C)=O)C1

1: C1-C2-C3-C4 -125°; C2-C3-C4-C5 -176°; C3-C4-C6-C7 58°; C14-C16-C17-C18 -112°; C16-C17-C18-C19 -167°, 0.00
2: C1-C2-C3-C4 119°; C2-C3-C4-C5 -68°; C3-C4-C6-C7 57°; C14-C16-C17-C18 106°; C16-C17-C18-C19 170°, 1.19
3: C1-C2-C3-C4 -113°; C2-C3-C4-C5 -65°; C3-C4-C6-C7 -71°; C14-C16-C17-C18 -102°; C16-C17-C18-C19 -167°, 1.25
4: C1-C2-C3-C4 -117°; C2-C3-C4-C5 -71°; C3-C4-C6-C7 164°; C14-C16-C17-C18 -110°; C16-C17-C18-C19 -175°, 1.45
5: C1-C2-C3-C4 -7°; C2-C3-C4-C5 -75°; C3-C4-C6-C7 163°; C14-C16-C17-C18 97°; C16-C17-C18-C19 -66°, 1.71

C=CC[C@H](C)c1cnnnc1Cl

1: C1-C2-C3-C4 118°; C2-C3-C4-C5 -65°; C3-C4-C6-C7 100°, 0.00
2: C1-C2-C3-C4 -114°; C2-C3-C4-C5 -176°; C3-C4-C6-C7 68°, 0.08
3: C1-C2-C3-C4 105°; C2-C3-C4-C5 61°; C3-C4-C6-C7 97°, 0.15
4: C1-C2-C3-C4 -113°; C2-C3-C4-C5 65°; C3-C4-C6-C7 99°, 0.15
5: C1-C2-C3-C4 -115°; C2-C3-C4-C5 -177°; C3-C4-C6-C7 -117°, 0.79

C=CC[C@H](C)c1nnc(Cl)o1

1: C1-C2-C3-C4 -116°; C2-C3-C4-C5 -180°; C3-C4-C6-N7 -122°, 0.00
2: C1-C2-C3-C4 111°; C2-C3-C4-C5 -172°; C3-C4-C6-N7 15°, 0.37
3: C1-C2-C3-C4 112°; C2-C3-C4-C5 65°; C3-C4-C6-N7 124°, 0.43
4: C1-C2-C3-C4 119°; C2-C3-C4-C5 -64°; C3-C4-C6-N7 -115°, 0.58
5: C1-C2-C3-C4 -112°; C2-C3-C4-C5 -63°; C3-C4-C6-N7 -116°, 1.15

C=CC[C@H](/C=C/c1ccc2ccccc2c1)Oc1ncoc1Cl

1: C1-C2-C3-C4 -117°; C2-C3-C4-C5 -64°; C3-C4-C5-C6 127°; C5-C6-C7-C8 -7°; C3-C4-O17-C18 -172°, 0.00
2: C1-C2-C3-C4 -122°; C2-C3-C4-C5 -177°; C3-C4-C5-C6 131°; C5-C6-C7-C8 5°; C3-C4-O17-C18 -170°, 0.39
3: C1-C2-C3-C4 -118°; C2-C3-C4-C5 62°; C3-C4-C5-C6 117°; C5-C6-C7-C8 2°; C3-C4-O17-C18 -65°, 1.05
4: C1-C2-C3-C4 -102°; C2-C3-C4-C5 -59°; C3-C4-C5-C6 -117°; C5-C6-C7-C8 -2°; C3-C4-O17-C18 -72°, 1.58
5: C1-C2-C3-C4 118°; C2-C3-C4-C5 61°; C3-C4-C5-C6 -105°; C5-C6-C7-C8 -158°; C3-C4-O17-C18 -165°, 1.79